# Reaction enthalpies from bond strengths, calculated (isolated molecules, 298.15 K, bond dissociation enthalpies in kcal/mol, ±0.7 kcal/mol)

C#CC(Cc1ccc(OC)cc1)(OC)OC + chloromethane, CCl -> methane, C + C#CC(OC)(OC)C(Cl)c1ccc(OC)cc1
Broken: H-C in C#CC(Cc1ccc(OC)cc1)(OC)OC 88.1, C-Cl in chloromethane, CCl 83.6
Formed: H-C in methane, C 104.7, C-Cl in C#CC(OC)(OC)C(Cl)c1ccc(OC)cc1 69.1
ΔH = 171.7 - 173.8 = -2.1 kcal/mol